# Bond lengths and angles of OC[C@H](C[SiH3])c1ccco1 (calculated, isolated molecules, atoms numbered as in the SMILES, hydrogens last)

bond,length (Å)
O1-C2,1.413
C2-C3,1.530
C3-C4,1.534
C4-Si5,1.875
C3-C6,1.490
C6:C7,1.358
C7:C8,1.434
C8:C9,1.353
C9:O10,1.361
O10:C6,1.366

angle,value (degrees)
O1-C2-C3,112.6
C2-C3-C4,110.7
C2-C3-C6,110.3
C4-C3-C6,111.8
C3-C4-Si5,114.0
C3-C6-C7,133.7
C3-C6-O10,116.5
C7-C6-O10,109.8
C6-C7-C8,106.6
C7-C8-C9,105.9
C8-C9-O10,110.6
C9-O10-C6,107.0